# Deprotonation enthalpies, calculated (isolated molecules, 298.15 K, ±0.5 kcal/mol)

## NC(=O)C1CC(CO)C(=O)O1

ion formed                 atom  deprotonation enthalpy (kcal/mol)
NC(=O)C1CC(C[O-])C(=O)O1   O     345.8
[NH-]C(=O)C1CC(CO)C(=O)O1  N     349.4
NC(=O)C1C[C-](CO)C(=O)O1   C     353.0
NC(=O)[C-]1CC(CO)C(=O)O1   C     362.4

## COC(=O)C1(N)CC1

ion formed           atom  deprotonation enthalpy (kcal/mol)
COC(=O)C1([NH-])CC1  N     387.4

## O=C1CC(CO)CCN1F

ion formed           atom  deprotonation enthalpy (kcal/mol)
O=C1[CH-]C(CO)CCN1F  C     357.6
O=C1CC(C[O-])CCN1F   O     361.1

## NCCNC(=O)c1cccc(Br)c1

ion formed                atom  deprotonation enthalpy (kcal/mol)
NCC[N-]C(=O)c1cccc(Br)c1  N     345.8